Vibrations, computed (isolated molecules, harmonic)

C=C/C=C(/C(=O)OC(F)(F)F)c1ccco1, C10H7F3O3:

Vibrational wavenumbers, cm⁻¹: 17, 29, 46, 94, 104, 114, 137, 188, 201, 223, 254, 314, 377, 386, 428, 445, 480, 568, 603, 625, 634, 645, 696, 707, 754, 774, 819, 844, 880, 896, 901, 931, 931, 954, 988, 1012, 1028, 1047, 1111, 1168, 1179, 1211, 1245, 1260, 1265, 1281, 1310, 1328, 1394, 1434, 1449, 1529, 1591, 1637, 1663, 1822, 3149, 3199, 3234, 3253, 3266, 3290, 3303
Zero-point energy: 98.1 kcal/mol
Entropy at 298.15 K (vibrations below 60 cm^-1 counted as 60): 504.1 J/(mol K)
Rotational constants (GHz): 0.829, 0.320, 0.241

C=C/C=C(\C(=O)OC)C(=O)C(=C)C, C10H12O3:

Vibrational wavenumbers, cm⁻¹: 33, 49, 62, 86, 108, 135, 156, 161, 165, 189, 234, 280, 317, 324, 348, 359, 401, 456, 517, 600, 630, 672, 685, 798, 815, 827, 898, 946, 952, 963, 966, 989, 1023, 1034, 1052, 1073, 1171, 1184, 1211, 1233, 1258, 1321, 1358, 1370, 1414, 1451, 1459, 1479, 1481, 1496, 1501, 1507, 1633, 1676, 1681, 1721, 1774, 3047, 3065, 3116, 3141, 3144, 3147, 3149, 3155, 3183, 3209, 3233, 3248
Zero-point energy: 125.1 kcal/mol
Entropy at 298.15 K (vibrations below 60 cm^-1 counted as 60): 503.0 J/(mol K)
Rotational constants (GHz): 0.986, 0.623, 0.446

C=C/C=C(\C(=O)OC)C(=O)C(C)(C)C, C11H16O3:

Vibrational wavenumbers, cm⁻¹: 26, 43, 71, 86, 105, 135, 155, 159, 187, 213, 238, 251, 271, 283, 295, 302, 339, 347, 362, 382, 407, 432, 524, 598, 603, 672, 778, 798, 806, 843, 925, 946, 952, 960, 960, 968, 981, 1036, 1045, 1050, 1057, 1169, 1185, 1208, 1230, 1239, 1255, 1272, 1300, 1318, 1368, 1393, 1398, 1426, 1457, 1478, 1484, 1494, 1496, 1498, 1507, 1508, 1515, 1530, 1631, 1678, 1735, 1779, 3031, 3036, 3039, 3062, 3103, 3108, 3114, 3126, 3131, 3137, 3146, 3147, 3150, 3180, 3216, 3247
Zero-point energy: 157.4 kcal/mol
Entropy at 298.15 K (vibrations below 60 cm^-1 counted as 60): 527.9 J/(mol K)
Rotational constants (GHz): 0.828, 0.559, 0.400

C=C/C=C(\C(=O)OC)C(=O)c1ccco1, C11H10O4:

Vibrational wavenumbers, cm⁻¹: 30, 51, 65, 76, 111, 137, 148, 159, 172, 206, 212, 276, 323, 343, 350, 398, 462, 537, 594, 608, 638, 674, 766, 768, 794, 808, 853, 871, 900, 902, 947, 955, 966, 982, 1029, 1035, 1050, 1102, 1147, 1184, 1192, 1211, 1231, 1257, 1263, 1312, 1321, 1370, 1422, 1459, 1478, 1496, 1506, 1514, 1617, 1633, 1673, 1716, 1781, 3064, 3146, 3148, 3156, 3181, 3212, 3247, 3264, 3278, 3290
Zero-point energy: 118.8 kcal/mol
Entropy at 298.15 K (vibrations below 60 cm^-1 counted as 60): 505.8 J/(mol K)
Rotational constants (GHz): 0.935, 0.442, 0.348

C=C/C=C(/C(=O)OC)C(=O)c1ccncc1, C12H11NO3:

Vibrational wavenumbers, cm⁻¹: 24, 42, 51, 67, 105, 124, 141, 150, 156, 178, 229, 270, 300, 342, 363, 383, 396, 406, 460, 561, 584, 662, 674, 700, 739, 768, 789, 796, 864, 895, 950, 952, 958, 972, 988, 1006, 1008, 1028, 1044, 1086, 1103, 1110, 1185, 1217, 1228, 1236, 1254, 1264, 1295, 1326, 1352, 1372, 1439, 1462, 1478, 1496, 1507, 1526, 1608, 1634, 1642, 1680, 1728, 1780, 3067, 3151, 3151, 3160, 3176, 3180, 3184, 3194, 3198, 3214, 3250
Zero-point energy: 130.2 kcal/mol
Entropy at 298.15 K (vibrations below 60 cm^-1 counted as 60): 521.8 J/(mol K)
Rotational constants (GHz): 0.683, 0.408, 0.310

C=C/C=C(\C(=O)OC)C(=O)c1ccncc1, C12H11NO3:

Vibrational wavenumbers, cm⁻¹: 27, 45, 55, 71, 106, 122, 146, 154, 159, 197, 216, 265, 306, 340, 349, 384, 388, 425, 472, 540, 604, 671, 676, 683, 726, 772, 801, 825, 856, 897, 906, 952, 968, 980, 989, 1006, 1008, 1034, 1045, 1088, 1106, 1129, 1184, 1211, 1230, 1239, 1254, 1260, 1295, 1322, 1357, 1371, 1440, 1459, 1479, 1496, 1505, 1527, 1607, 1631, 1643, 1673, 1728, 1775, 3066, 3149, 3150, 3157, 3174, 3180, 3185, 3191, 3212, 3214, 3248
Zero-point energy: 130.2 kcal/mol
Entropy at 298.15 K (vibrations below 60 cm^-1 counted as 60): 520.1 J/(mol K)
Rotational constants (GHz): 0.883, 0.355, 0.298